**Conformers, calculated (gas phase, atoms numbered as in the SMILES, hydrogens last, from a machine-learned potential, ±0.1 kcal/mol)**

**C(=C\c1cccc2cnccc12)/COc1nnno1**

| conformer | shape | ΔE (kcal/mol) |
| --- | --- | --- |
| 1 | C1-C2-C3-C4 41°; C2-C1-C13-O14 -108°; C1-C13-O14-C15 76°; C13-O14-C15-N16 7° | 0.00 |
| 2 | C1-C2-C3-C4 -34°; C2-C1-C13-O14 113°; C1-C13-O14-C15 76°; C13-O14-C15-N16 0° | 1.09 |
| 3 | C1-C2-C3-C4 35°; C2-C1-C13-O14 108°; C1-C13-O14-C15 75°; C13-O14-C15-N16 0° | 1.20 |
| 4 | C1-C2-C3-C4 36°; C2-C1-C13-O14 121°; C1-C13-O14-C15 180°; C13-O14-C15-N16 1° | 1.59 |
| 5 | C1-C2-C3-C4 37°; C2-C1-C13-O14 0°; C1-C13-O14-C15 -180°; C13-O14-C15-N16 0° | 1.85 |

**C=C[C@@H](S)O/C=C/CC**

| conformer | shape | ΔE (kcal/mol) |
| --- | --- | --- |
| 1 | C1-C2-C3-S4 111°; C2-C3-S4-H14 40°; C2-C3-O5-C6 163°; C3-O5-C6-C7 1°; C6-C7-C8-C9 -119° | 0.00 |
| 2 | C1-C2-C3-S4 108°; C2-C3-S4-H14 40°; C2-C3-O5-C6 164°; C3-O5-C6-C7 2°; C6-C7-C8-C9 119° | 0.03 |
| 3 | C1-C2-C3-S4 108°; C2-C3-S4-H14 172°; C2-C3-O5-C6 163°; C3-O5-C6-C7 -1°; C6-C7-C8-C9 117° | 0.05 |
| 4 | C1-C2-C3-S4 19°; C2-C3-S4-H14 49°; C2-C3-O5-C6 159°; C3-O5-C6-C7 1°; C6-C7-C8-C9 117° | 0.34 |
| 5 | C1-C2-C3-S4 110°; C2-C3-S4-H14 54°; C2-C3-O5-C6 168°; C3-O5-C6-C7 -167°; C6-C7-C8-C9 117° | 0.71 |